A distorted molecule: calculated forces (eV/Å, ±0.009) and positions (Å); atoms in the order of the SMILES, hydrogens last

# FC/C=C/C=C/C=C\S

Energy above the relaxed shape: 1.208 eV

F1: force (0.027, -0.072, 0.191); at (3.453, -2.864, -1.320)
C2: force (3.535, 4.538, -1.828); at (2.127, -2.624, -1.715)
C3: force (6.379, -3.045, -5.655); at (1.764, -1.192, -1.276)
C4: force (-4.153, 4.369, 3.508); at (0.776, -0.968, -0.569)
C5: force (-1.542, 1.648, 0.541); at (0.377, 0.377, -0.190)
C6: force (2.259, 0.277, -1.456); at (-0.752, 0.655, 0.562)
C7: force (2.368, 1.924, -1.021); at (-1.151, 1.988, 0.887)
C8: force (-3.152, -1.004, 2.234); at (-2.159, 2.389, 1.605)
S9: force (0.709, 0.719, -0.520); at (-3.321, 1.148, 2.295)
H10: force (-0.539, 0.118, 0.051); at (2.175, -2.755, -2.797)
H11: force (-3.085, -3.558, 2.201); at (1.567, -3.278, -1.256)
H12: force (-0.447, -0.131, 0.589); at (2.412, -0.440, -1.752)
H13: force (-1.505, -2.395, 0.936); at (0.153, -1.669, -0.180)
H14: force (-0.194, -1.012, 0.335); at (0.912, 1.272, -0.592)
H15: force (-0.692, -1.077, 0.408); at (-1.337, -0.126, 0.947)
H16: force (-0.022, -1.183, -0.320); at (-0.531, 2.879, 0.625)
H17: force (0.345, -0.246, -0.431); at (-2.399, 3.399, 1.934)
H18: force (-0.290, 0.131, 0.238); at (-4.003, 2.051, 2.977)